Calculated isomers (isolated molecules, 298.15 K)

C7H8O2 (±0.8 kJ/mol):

| isomer | enthalpy above the lowest of these (kJ/mol) |
| --- | --- |
| C#CC[C@@H]1O[C@@H]1C(C)=O | 6.0 |
| C#CC[C@@H]1O[C@H]1C(C)=O | 0.0 |

C8H11NO3 (±0.9 kJ/mol):

| isomer | enthalpy above the lowest of these (kJ/mol) |
| --- | --- |
| C=C[C@@H]1C(=O)NC(=O)[C@@H]1CCO | 7.9 |
| C=C[C@@H]1C(=O)NC(=O)[C@H]1CCO | 0.0 |

C13H22N2OS (±1.1 kJ/mol):

| isomer | enthalpy above the lowest of these (kJ/mol) |
| --- | --- |
| C(=C/[C@H]1CCSO1)/[C@@H]1C[C@H]2CNCC[C@H]2CN1 | 37.1 |
| C(=C/[C@@H]1CCSO1)/[C@@H]1C[C@H]2CNCC[C@@H]2CN1 | 6.0 |
| C(=C/[C@H]1CCSO1)/[C@@H]1C[C@H]2CNCC[C@@H]2CN1 | 5.3 |
| C(=C/[C@H]1CCSO1)/[C@@H]1C[C@@H]2CNCC[C@H]2CN1 | 0.0 |

C9H16O (±0.8 kJ/mol):

| isomer | enthalpy above the lowest of these (kJ/mol) |
| --- | --- |
| C=C[C@@H]1CCC[C@@H](CC)O1 | 11.7 |
| C=C[C@@H]1CCC[C@H](CC)O1 | 0.0 |

C13H19N5O3 (±1.3 kJ/mol):

| isomer | enthalpy above the lowest of these (kJ/mol) |
| --- | --- |
| CC(=O)N(C)C1(OC/C(=N/O)NCc2cncnc2)CC1 | 4.7 |
| CC(=O)N(C)C1(OC/C(=N\O)NCc2cncnc2)CC1 | 0.0 |

C14H14 (±3 kJ/mol):

| isomer | enthalpy above the lowest of these (kJ/mol) |
| --- | --- |
| C#CCC1=C[C@@H](Cc2ccccc2)C1 | 184.6 |
| C#CC[C@@H]1C=C(Cc2ccccc2)C1 | 182.6 |
| CC#CC1=C[C@@H](Cc2ccccc2)C1 | 157.5 |
| C#C[C@@H]1C=CCC[C@H]1c1ccccc1 | 81.1 |
| C#C[C@@H]1CCC=C[C@H]1c1ccccc1 | 76.3 |
| C=C[C@H]1C=C[C@@H](c2ccccc2)C=C1 | 24.7 |
| Cc1ccc(C2C=CC=CC=C2)cc1 | 10.1 |
| C1=CC=CC(Cc2ccccc2)C=C1 | 0.0 |

C12H11ClO4 (±1.1 kJ/mol):

| isomer | enthalpy above the lowest of these (kJ/mol) |
| --- | --- |
| CC(=O)O[C@@H]1C(=O)OC[C@H]1c1ccc(Cl)cc1 | 2.5 |
| CC(=O)O[C@@H]1C(=O)OC[C@@H]1c1ccc(Cl)cc1 | 0.0 |

C14H20N4O2 (±1.3 kJ/mol):

| isomer | enthalpy above the lowest of these (kJ/mol) |
| --- | --- |
| C[C@@H]1C[C@@H]2[C@H](CC[C@H]1[N+](=O)[O-])C[C@@H]2Cc1ccnnn1 | 10.8 |
| C[C@@H]1C[C@@H]2[C@H](CC[C@@H]1[N+](=O)[O-])C[C@@H]2Cc1ccnnn1 | 5.4 |
| C[C@@H]1C[C@@H]2[C@H](Cc3ccnnn3)C[C@@H]2CC[C@@H]1[N+](=O)[O-] | 4.5 |
| C[C@@H]1C[C@@H]2[C@H](CC[C@@H]1[N+](=O)[O-])C[C@H]2Cc1ccnnn1 | 0.0 |